Heart of single atoms of H and Li, H10Li10, calculated

Start (Å):
H (-0.06, 1.64, 0.01); Li (0.57, 2.81, -0.14); H (1.98, 3.52, -0.01); Li (3.44, 3.47, 0.16); H (4.55, 2.59, -0.00); Li (4.96, 1.06, -0.01); H (4.54, -0.22, 0.02); Li (3.51, -1.30, 0.02); H (2.42, -2.34, 0.13); Li (1.30, -3.37, 0.00); H (0.30, -4.52, -0.14); Li (-1.17, -3.41, 0.09); H (-2.32, -2.47, -0.11); Li (-3.43, -1.42, 0.06); H (-4.42, -0.26, -0.02); Li (-4.96, 0.98, -0.03); H (-4.53, 2.49, 0.03); Li (-3.38, 3.53, -0.09); H (-1.85, 3.49, -0.05); Li (-0.60, 2.78, -0.05)

Relaxed: H10Li10
Energy released: 7.7 eV, ±2%

Heated to 2200 K, 1.5 ps at each temperature: 2 H5Li5